# Electron affinities of radicals, computed (isolated molecules, 298.15 K, ±2 kJ/mol)

radical: anion, electron affinity (kJ/mol)
O=C([CH]c1cccs1)C=C[N+](=O)[O-]: O=C(C=C[N+](=O)[O-])[CH-]c1cccs1, 286.2
[CH2]C(=O)OCCC(C)(C)C: [CH2-]C(=O)OCCC(C)(C)C, 174.8
COC(=O)c1ccncc1S(=O)(=O)[N]c1ccncn1: COC(=O)c1ccncc1S(=O)(=O)[N-]c1ccncn1, 394.8
[NH]S(=O)(=O)c1ncsc1C(F)(F)F: [NH-]S(=O)(=O)c1ncsc1C(F)(F)F, 361.8
[C]#CC1CC1C=CC=C: [C-]#CC1CC1C=CC=C, 290.6